**Computed bond dissociation enthalpies (isolated molecules, 298.15 K, ±0.5 kcal/mol)**

COc1ccc(C=COCC(F)F)cc1:

bond	radicals formed	bond dissociation enthalpy (kcal/mol)
C-F	COc1ccc(C=COC[CH]F)cc1 + [F]	120.2
C-C	COc1cc[c]cc1 + [CH]=COCC(F)F	117.5
C-H	COc1[c]cc(C=COCC(F)F)cc1 + [H]	112.8
C-H	COc1c[c]c(C=COCC(F)F)cc1 + [H]	111.6
C-H	COc1ccc(C=[C]OCC(F)F)cc1 + [H]	109.5
C-H	COc1ccc([C]=COCC(F)F)cc1 + [H]	103.9
C-H	COc1ccc(C=COC[C](F)F)cc1 + [H]	102.6
C-O	C[O] + FC(F)COC=Cc1cc[c]cc1	101.9
C-O	[CH]=Cc1ccc(OC)cc1 + [O]CC(F)F	99.8
C-H	[CH2]Oc1ccc(C=COCC(F)F)cc1 + [H]	97.5
C-H	COc1ccc(C=CO[CH]C(F)F)cc1 + [H]	96.8
C-C	[CH2]OC=Cc1ccc(OC)cc1 + F[CH]F	91.0
C-O	[CH3] + [O]c1ccc(C=COCC(F)F)cc1	60.8
C-O	COc1ccc(C=C[O])cc1 + [CH2]C(F)F	54.4

ON=CN1CCCC1:

bond	radicals formed	bond dissociation enthalpy (kcal/mol)
C-H	ON=[C]N1CCCC1 + [H]	103.8
C-H	ON=CN1C[CH]CC1 + [H]	98.1
C-N	[CH]=NO + C1CC[N]C1	91.6
C-H	ON=CN1[CH]CCC1 + [H]	89.6
O-H	[O]N=CN1CCCC1 + [H]	85.8
N-O	[OH] + [N]=CN1CCCC1	62.3

CC(C)c1c[nH]c2cc([N+](=O)[O-])ccc12:

bond	radicals formed	bond dissociation enthalpy (kcal/mol)
C-H	CC(C)c1[c][nH]c2cc([N+](=O)[O-])ccc12 + [H]	119.1
C-H	CC(C)c1c[nH]c2[c]c([N+](=O)[O-])ccc12 + [H]	116.1
C-H	CC(C)c1c[nH]c2cc([N+](=O)[O-])[c]cc12 + [H]	115.6
C-H	CC(C)c1c[nH]c2cc([N+](=O)[O-])c[c]c12 + [H]	113.4
C-C	C[CH]C + O=[N+]([O-])c1ccc2[c]c[nH]c2c1	109.0
C-H	[CH2]C(C)c1c[nH]c2cc([N+](=O)[O-])ccc12 + [H]	102.0
N-H	CC(C)C1=C[N]c2cc([N+](=O)[O-])ccc21 + [H]	92.5
C-H	C[C](C)c1c[nH]c2cc([N+](=O)[O-])ccc12 + [H]	87.7
C-C	[CH3] + C[CH]c1c[nH]c2cc([N+](=O)[O-])ccc12	76.9
C-N	CC(C)c1c[nH]c2c[c]ccc12 + O=[N+][O-]	75.7

NCc1csc(CN)n1:

bond	radicals formed	bond dissociation enthalpy (kcal/mol)
C-H	NCc1[c]sc(CN)n1 + [H]	118.0
N-H	[NH]Cc1nc(CN)cs1 + [H]	100.6
N-H	[NH]Cc1csc(CN)n1 + [H]	99.8
C-C	[CH2]N + NCc1n[c]cs1	98.9
C-C	NCc1cs[c]n1 + [CH2]N	96.1
C-H	N[CH]c1csc(CN)n1 + [H]	80.2
C-H	N[CH]c1nc(CN)cs1 + [H]	76.6
C-N	[NH2] + [CH2]c1csc(CN)n1	74.0
C-N	[CH2]c1nc(CN)cs1 + [NH2]	72.4